Computed positions (Å), molecules relaxed and distorted. Atoms in the order of the SMILES, hydrogens last

**O=C(/C=C/[C@H](O)C(F)F)[N+](=O)[O-]**

0.389 eV higher:
{"atoms": ["O", "C", "C", "C", "C", "O", "C", "F", "F", "N", "O", "O", "H", "H", "H", "H", "H"],
 "positions": [[-0.581, -2.858, -0.631], [-0.142, -1.942, -1.242], [-0.03, -0.532, -0.861], [-0.486, -0.171, 0.343], [-0.441, 1.23, 0.848], [0.173, 2.059, -0.104], [0.328, 1.3, 2.157], [0.314, 2.587, 2.592], [-0.29, 0.545, 3.094], [0.41, -2.253, -2.671], [0.895, -1.403, -3.225], [0.272, -3.39, -3.062], [0.403, 0.17, -1.552], [-0.917, -0.913, 1.004], [-1.464, 1.555, 1.073], [0.144, 2.962, 0.219], [1.366, 0.981, 2.065]]}

Relaxed:
{"atoms": ["O", "C", "C", "C", "C", "O", "C", "F", "F", "N", "O", "O", "H", "H", "H", "H", "H"],
 "positions": [[-0.581, -2.858, -0.631], [-0.142, -1.942, -1.242], [-0.03, -0.532, -0.861], [-0.486, -0.171, 0.343], [-0.441, 1.23, 0.848], [0.173, 2.059, -0.104], [0.328, 1.3, 2.157], [0.314, 2.587, 2.592], [-0.29, 0.545, 3.094], [0.41, -2.253, -2.671], [0.937, -1.328, -3.274], [0.272, -3.39, -3.062], [0.403, 0.17, -1.552], [-0.917, -0.913, 1.004], [-1.464, 1.555, 1.073], [0.144, 2.962, 0.219], [1.366, 0.981, 2.065]]}

**N#Cc1ccc(CC(=O)CC2CCC2)cc1**

Relaxed:
{"atoms": ["N", "C", "C", "C", "C", "C", "C", "C", "O", "C", "C", "C", "C", "C", "C", "C", "H", "H", "H", "H", "H", "H", "H", "H", "H", "H", "H", "H", "H", "H", "H"],
 "positions": [[3.615, 3.633, 1.873], [2.842, 2.771, 1.882], [1.884, 1.703, 1.892], [0.522, 1.989, 2.009], [-0.398, 0.953, 2.016], [0.022, -0.376, 1.912], [-1.006, -1.477, 1.859], [-1.767, -1.362, 0.546], [-2.904, -0.949, 0.517], [-1.02, -1.736, -0.718], [-1.18, -0.685, -1.798], [-0.467, 0.676, -1.619], [-0.198, 0.672, -3.14], [-0.407, -0.858, -3.122], [1.383, -0.648, 1.797], [2.316, 0.381, 1.788], [0.196, 3.015, 2.088], [-1.455, 1.171, 2.091], [-0.514, -2.448, 1.915], [-1.722, -1.384, 2.672], [0.037, -1.895, -0.498], [-1.432, -2.692, -1.058], [-2.239, -0.524, -1.993], [-1.037, 1.5, -1.195], [0.462, 0.556, -1.055], [-0.999, 1.171, -3.682], [0.759, 1.051, -3.489], [-0.924, -1.323, -3.96], [0.537, -1.378, -2.951], [1.719, -1.673, 1.72], [3.371, 0.167, 1.702]]}

1.347 eV higher:
{"atoms": ["N", "C", "C", "C", "C", "C", "C", "C", "O", "C", "C", "C", "C", "C", "C", "C", "H", "H", "H", "H", "H", "H", "H", "H", "H", "H", "H", "H", "H", "H", "H"],
 "positions": [[3.614, 3.629, 1.893], [2.801, 2.759, 1.921], [1.868, 1.717, 1.886], [0.535, 1.961, 2.003], [-0.432, 0.94, 1.963], [0.016, -0.469, 1.938], [-1.008, -1.483, 1.846], [-1.81, -1.362, 0.537], [-2.959, -0.958, 0.476], [-0.983, -1.733, -0.704], [-1.172, -0.703, -1.742], [-0.464, 0.671, -1.642], [-0.14, 0.643, -3.2], [-0.417, -0.885, -3.116], [1.411, -0.625, 1.842], [2.283, 0.44, 1.797], [0.223, 3.023, 2.077], [-1.444, 1.174, 2.053], [-0.586, -2.489, 1.901], [-1.713, -1.379, 2.656], [0.07, -1.875, -0.492], [-1.42, -2.599, -1.076], [-2.24, -0.557, -1.987], [-1.063, 1.522, -1.199], [0.46, 0.459, -1.107], [-1.032, 1.204, -3.774], [0.761, 1.044, -3.521], [-0.853, -1.388, -3.934], [0.58, -1.391, -2.944], [1.681, -1.714, 1.618], [3.366, 0.132, 1.69]]}

**C#CCC/N=C\CC(=O)O**

Relaxed:
{"atoms": ["C", "C", "C", "C", "N", "C", "C", "C", "O", "O", "H", "H", "H", "H", "H", "H", "H", "H", "H"],
 "positions": [[2.509, -0.143, 1.142], [1.727, 0.747, 1.368], [0.761, 1.815, 1.616], [-0.466, 1.708, 0.708], [-1.238, 0.54, 1.084], [-1.265, -0.47, 0.313], [-0.59, -0.611, -1.029], [-0.784, -1.977, -1.627], [-1.319, -2.916, -1.101], [-0.262, -2.038, -2.868], [3.206, -0.923, 0.962], [1.244, 2.78, 1.458], [0.433, 1.772, 2.654], [-0.147, 1.72, -0.338], [-1.093, 2.582, 0.88], [-1.831, -1.335, 0.646], [-0.958, 0.125, -1.745], [0.485, -0.44, -0.941], [-0.411, -2.939, -3.181]]}

0.213 eV higher:
{"atoms": ["C", "C", "C", "C", "N", "C", "C", "C", "O", "O", "H", "H", "H", "H", "H", "H", "H", "H", "H"],
 "positions": [[2.509, -0.143, 1.142], [1.727, 0.747, 1.368], [0.761, 1.815, 1.616], [-0.466, 1.708, 0.708], [-1.238, 0.54, 1.084], [-1.265, -0.47, 0.313], [-0.59, -0.611, -1.029], [-0.784, -1.977, -1.627], [-1.319, -2.916, -1.101], [-0.274, -2.11, -2.893], [3.206, -0.923, 0.962], [1.244, 2.78, 1.458], [0.433, 1.772, 2.654], [-0.147, 1.72, -0.338], [-1.093, 2.582, 0.88], [-1.831, -1.335, 0.646], [-0.958, 0.125, -1.745], [0.485, -0.44, -0.941], [-0.411, -2.939, -3.181]]}

**O=C(/C=C(\O)C(=O)O)CCc1ccccc1**

0.585 eV higher:
{"atoms": ["O", "C", "C", "C", "O", "C", "O", "O", "C", "C", "C", "C", "C", "C", "C", "C", "H", "H", "H", "H", "H", "H", "H", "H", "H", "H", "H", "H"],
 "positions": [[-0.188, -0.983, -2.25], [-0.885, -0.331, -1.51], [-1.584, -0.872, -0.427], [-1.511, -2.239, -0.252], [-0.858, -3.057, -0.994], [-2.339, -2.957, 0.844], [-3.071, -2.334, 1.63], [-2.103, -4.292, 0.939], [-0.876, 1.197, -1.69], [0.543, 1.789, -1.603], [1.097, 1.573, -0.193], [0.698, 2.36, 0.877], [1.186, 2.161, 2.136], [2.078, 1.1, 2.389], [2.476, 0.251, 1.343], [1.984, 0.535, 0.047], [-2.215, -0.299, 0.259], [-0.39, -2.503, -1.683], [-1.518, -4.507, 0.171], [-1.58, 1.629, -0.927], [-1.273, 1.375, -2.698], [1.168, 1.348, -2.315], [0.464, 2.859, -1.82], [-0.01, 3.193, 0.7], [0.881, 2.765, 2.971], [2.429, 0.941, 3.364], [3.116, -0.556, 1.472], [2.275, -0.136, -0.789]]}

Relaxed:
{"atoms": ["O", "C", "C", "C", "O", "C", "O", "O", "C", "C", "C", "C", "C", "C", "C", "C", "H", "H", "H", "H", "H", "H", "H", "H", "H", "H", "H", "H"],
 "positions": [[-0.148, -0.995, -2.253], [-0.853, -0.304, -1.504], [-1.621, -0.913, -0.434], [-1.555, -2.251, -0.249], [-0.826, -3.074, -0.998], [-2.317, -2.938, 0.852], [-3.034, -2.352, 1.61], [-2.125, -4.261, 0.906], [-0.895, 1.189, -1.696], [0.512, 1.791, -1.569], [1.087, 1.569, -0.196], [0.697, 2.375, 0.874], [1.182, 2.141, 2.155], [2.067, 1.092, 2.384], [2.464, 0.284, 1.324], [1.975, 0.521, 0.044], [-2.232, -0.325, 0.231], [-0.38, -2.49, -1.673], [-1.514, -4.508, 0.199], [-1.569, 1.642, -0.97], [-1.287, 1.379, -2.697], [1.153, 1.332, -2.321], [0.454, 2.857, -1.785], [0.011, 3.196, 0.701], [0.872, 2.775, 2.973], [2.446, 0.909, 3.379], [3.153, -0.531, 1.494], [2.282, -0.112, -0.779]]}

**O=C(O)C[C@H](O)/C=C/Br**

1.103 eV higher:
{"atoms": ["O", "C", "O", "C", "C", "O", "C", "C", "Br", "H", "H", "H", "H", "H", "H", "H"],
 "positions": [[2.152, -0.145, -1.515], [1.738, -0.929, -0.695], [2.288, -2.139, -0.514], [0.586, -0.684, 0.236], [-0.114, 0.599, 0.068], [0.632, 1.722, -0.061], [-1.325, 0.781, 0.824], [-2.592, 0.704, 0.442], [-4.03, 0.92, 1.635], [3.028, -2.202, -1.132], [0.99, -0.584, 1.246], [-0.059, -1.563, 0.233], [-0.593, 0.456, -1.146], [1.344, 1.58, -0.695], [-1.063, 0.994, 1.853], [-2.902, 0.516, -0.575]]}

Relaxed:
{"atoms": ["O", "C", "O", "C", "C", "O", "C", "C", "Br", "H", "H", "H", "H", "H", "H", "H"],
 "positions": [[2.152, -0.145, -1.515], [1.738, -0.929, -0.695], [2.288, -2.139, -0.514], [0.586, -0.684, 0.236], [-0.194, 0.575, -0.134], [0.632, 1.722, -0.061], [-1.325, 0.781, 0.824], [-2.592, 0.704, 0.442], [-4.03, 0.92, 1.635], [3.028, -2.202, -1.132], [0.99, -0.584, 1.246], [-0.059, -1.563, 0.233], [-0.593, 0.456, -1.146], [1.344, 1.58, -0.695], [-1.063, 0.994, 1.853], [-2.902, 0.516, -0.575]]}

**COc1ccc(CC(=O)OC(=O)CCC#N)cc1**

Relaxed:
{"atoms": ["C", "O", "C", "C", "C", "C", "C", "C", "O", "O", "C", "O", "C", "C", "C", "N", "C", "C", "H", "H", "H", "H", "H", "H", "H", "H", "H", "H", "H", "H", "H"],
 "positions": [[-3.033, -2.385, 1.455], [-1.622, -2.483, 1.378], [-0.922, -1.324, 1.37], [-1.49, -0.056, 1.477], [-0.668, 1.068, 1.452], [0.712, 0.957, 1.317], [1.577, 2.188, 1.235], [1.221, 3.11, 0.086], [1.219, 4.298, 0.129], [0.745, 2.484, -1.068], [1.333, 1.326, -1.482], [2.494, 1.085, -1.313], [0.338, 0.441, -2.172], [0.998, -0.837, -2.676], [0.009, -1.735, -3.27], [-0.793, -2.429, -3.729], [1.264, -0.322, 1.217], [0.463, -1.451, 1.244], [-3.403, -3.404, 1.425], [-3.435, -1.826, 0.609], [-3.342, -1.912, 2.388], [-2.557, 0.07, 1.58], [-1.122, 2.048, 1.53], [2.623, 1.908, 1.116], [1.498, 2.802, 2.131], [-0.444, 0.214, -1.444], [-0.135, 1.0, -2.979], [1.488, -1.35, -1.85], [1.763, -0.61, -3.416], [2.334, -0.431, 1.099], [0.886, -2.443, 1.167]]}

3.271 eV higher:
{"atoms": ["C", "O", "C", "C", "C", "C", "C", "C", "O", "O", "C", "O", "C", "C", "C", "N", "C", "C", "H", "H", "H", "H", "H", "H", "H", "H", "H", "H", "H", "H", "H"],
 "positions": [[-3.061, -2.441, 1.516], [-1.583, -2.46, 1.336], [-1.0, -1.348, 1.332], [-1.489, 0.007, 1.507], [-0.711, 1.083, 1.443], [0.743, 0.881, 1.322], [1.552, 2.196, 1.187], [1.256, 3.093, 0.085], [1.234, 4.321, 0.081], [0.708, 2.487, -1.008], [1.28, 1.324, -1.49], [2.501, 1.122, -1.329], [0.39, 0.481, -2.17], [1.018, -0.903, -2.725], [0.071, -1.748, -3.204], [-0.788, -2.436, -3.736], [1.302, -0.28, 1.194], [0.466, -1.553, 1.218], [-3.369, -3.401, 1.427], [-3.461, -1.838, 0.599], [-3.364, -1.912, 2.493], [-2.508, 0.052, 1.569], [-1.101, 2.066, 1.529], [2.662, 1.907, 1.125], [1.493, 2.808, 2.17], [-0.389, 0.198, -1.426], [-0.146, 1.0, -3.101], [1.579, -1.386, -1.826], [1.812, -0.676, -3.41], [2.354, -0.435, 1.108], [0.919, -2.436, 1.197]]}